Isomers, calculated (gas phase, 298.15 K)

**C9H11NO2S (±0.2 kcal/mol)**

isomer                     enthalpy above the lowest of these (kcal/mol)
C[S@@](=O)/C=C/OCc1ccncc1  0.0
C[S@@](=O)/C=C\OCc1ccncc1  2.8

**C7H13NO2S (±0.2 kcal/mol)**

isomer                      enthalpy above the lowest of these (kcal/mol)
CC(=O)/C=C/N(C)C[S@@](C)=O  0.0
CC(=O)/C=C\N(C)C[S@@](C)=O  3.4

**C12H10F2N2O3 (±0.8 kcal/mol)**

isomer                            enthalpy above the lowest of these (kcal/mol)
COc1c(NC(=O)Nc2ccco2)ccc(F)c1F    0.0
CCOc1occ2c(C#N)cc(N(O)C(F)F)cc12  45.5

**C10H18N2O4S3 (±0.3 kcal/mol)**

isomer                                                  enthalpy above the lowest of these (kcal/mol)
C#CC[C@@H](C)[C@@]1(S(N)(=O)=O)C[C@@H](S(N)(=O)=O)CCS1  0.0
C#CC[C@@H](C)[C@]1(S(N)(=O)=O)C[C@H](S(N)(=O)=O)CCS1    0.3
C#CC[C@@H](C)[C@@]1(S(N)(=O)=O)C[C@H](S(N)(=O)=O)CCS1   2.4
C#CC[C@@H](C)[C@]1(S(N)(=O)=O)C[C@@H](S(N)(=O)=O)CCS1   2.7

**C13H18N2OS (±0.7 kcal/mol)**

isomer                                      enthalpy above the lowest of these (kcal/mol)
NC(=O)[C@@H]1CCC[C@@H](SCc2ccncc2)C1        0.0
CC(=O)N[C@H]1CC[C@H](/C=C/c2ccsn2)CC1       12.6
c1cnc2c(c1)[C@@H](OC[C@H]1CCSC1)CCN2        20.6
O=C(Cc1nncs1)[C@@H]1CC[C@@H]2CCCC[C@H]21    26.8
CCOc1cnccc1/C=N/C1CCSCC1                    35.9
CO[C@@H]1CCC[C@H](/C=C/c2ccncn2)CS1         42.9
CSc1[nH]cnc1/C=C/[C@@H]1C[C@H]2COCC[C@H]21  53.9
O/N=C/c1cc(SC2CCCCCC2)ccn1                  55.1
C#CC[C@@](C)(CC(C)(C)C)c1nc(C=O)ns1         60.2
C(#Cc1ccc[nH]1)CO[C@@H]1CCNCCCS1            81.5
C#CCSc1nc(C[C@@H](CC)C2CCC2)no1             101.6

**C11H18F3NO3S (±0.8 kcal/mol)**

isomer                                            enthalpy above the lowest of these (kcal/mol)
COC(=O)[C@@]1(C(C)(C)C)NC[C@H](OC(F)(F)F)[C@H]1S  0.0
O=S(=O)(NC1CCCC1)[C@@H]1CCC[C@H]1OC(F)(F)F        1.4